## Geometry (computed, gas phase, Å, at the energy minimum)

28
C10H17N
H -1.9521 -2.3238 -1.1138
H -1.6724 1.1627 2.0912
H 0.2923 -1.6415 0.6713
C -0.9095 -2.6321 -1.2840
C 0.1631 -0.8393 -0.0649
C -0.8174 0.5632 1.7782
H -0.2585 -1.2080 -3.3867
H -0.8784 -3.1834 -2.2234
H -1.1813 0.8314 -0.3188
H 2.5663 1.1818 1.3911
C 0.2209 3.6417 0.4120
H 0.3511 0.1952 -2.5150
H 1.8060 -0.2488 2.0770
C 0.3313 2.6369 1.0706
H 0.6346 1.6936 2.8922
H -1.3605 -0.2527 -2.3868
N 0.0188 -1.5202 -1.3533
H -0.6148 -3.3077 -0.4821
C 0.4647 1.4045 1.8528
C 1.4303 0.0080 -0.0264
H -1.9519 -0.5961 0.3630
C -1.0393 0.0019 0.3776
C 1.6625 0.5731 1.3704
H 2.2762 -0.6049 -0.3381
C -0.3360 -0.6457 -2.4569
H -0.7185 -0.2614 2.4895
H 0.1250 4.5345 -0.1546
H 1.3475 0.8371 -0.7325
SMILES: C#C[C@H]1CC[C@@H](N(C)C)CC1